Isomers, calculated (gas phase, 298.15 K)

C14H11F3 (±0.012 eV)

isomer: relative enthalpy (eV)
- FC(F)(F)c1ccc([C@H]2[C@@H]3C=CC=C[C@@H]32)cc1: 0.000
- FC(F)(F)c1ccc([C@@H]2[C@@H]3C=CC=C[C@@H]32)cc1: 0.078

C9H6F4O (±0.03 eV)

- O=C(CC(F)(F)F)c1cccc(F)c1: 0.529
- Fc1cccc(/C=C\OC(F)(F)F)c1: 1.108
- O=C(CF)c1cccc(C(F)(F)F)c1: 0.758
- O=C(F)Cc1ccc(C(F)(F)F)cc1: 0.000

C5H8ClN (±0.007 eV)

- Cl[C@@H]1N[C@H]1C1CC1: 0.000
- Cl[C@@H]1N[C@@H]1C1CC1: 0.061

C19H26N4O (±0.015 eV)

- C#C[C@@H]1CC[C@@](C#N)(NCC[C@H]2C[C@@H]3CCN[C@@H]3CO2)C[C@@H]1C#N: 0.333
- C#C[C@@H]1CC[C@@](C#N)(NCC[C@@H]2C[C@@H]3CCN[C@H]3CO2)C[C@@H]1C#N: 0.125
- C#C[C@@H]1CC[C@](C#N)(NCC[C@@H]2C[C@@H]3CCN[C@@H]3CO2)C[C@@H]1C#N: 0.000
- C#C[C@@H]1CC[C@@](C#N)(NCC[C@@H]2C[C@H]3CCN[C@@H]3CO2)C[C@H]1C#N: 0.441

C7H10O2S (±0.009 eV)

- C=C(/C=C\[S@@](C)=O)[C@H]1CO1: 0.191
- C=C(/C=C\[S@@](C)=O)[C@@H]1CO1: 0.190
- C=C(/C=C/[S@@](C)=O)[C@@H]1CO1: 0.001
- C=C(/C=C/[S@@](C)=O)[C@H]1CO1: 0.000

C5H10BrP (±0.007 eV)

- C/C(Br)=C\P(C)C: 0.000
- C/C(Br)=C/P(C)C: 0.024

C6H5F2N9O3S (±0.013 eV)

- O/N=C\CN(/C(=N\O)C(F)(F)c1nnon1)c1nnsn1: 0.000
- O/N=C(\N(C/C=N/O)c1nnsn1)C(F)(F)c1nnon1: 0.043
- O/N=C\CN(/C(=N/O)C(F)(F)c1nnon1)c1nnsn1: 0.098
- O/N=C/CN(/C(=N/O)C(F)(F)c1nnon1)c1nnsn1: 0.100

C11H21NSi (±0.01 eV)

- C=C[C@@H](N/C=C/C1CC1)[Si](C)(C)C: 0.043
- C=C[C@@H](N/C=C\C1CC1)[Si](C)(C)C: 0.000